## Geometry and vibrations, computed (isolated molecules, Å, at the energy minimum)

### O=[N+]([O-])C(F)(F)CCc1cnc2ncccc2c1, C11H9F2N3O2

Harmonic vibrations (cm^-1): 15, 37, 40, 80, 102, 147, 171, 179, 280, 289, 290, 327, 396, 409, 435, 448, 468, 494, 510, 550, 556, 580, 610, 638, 664, 721, 739, 784, 799, 831, 843, 883, 913, 939, 948, 961, 974, 991, 1001, 1044, 1053, 1094, 1137, 1167, 1189, 1212, 1238, 1248, 1279, 1307, 1316, 1343, 1380, 1389, 1396, 1407, 1418, 1451, 1477, 1494, 1503, 1520, 1602, 1643, 1650, 1670, 3056, 3073, 3105, 3129, 3135, 3164, 3169, 3182, 3211
Zero-point energy: 122.8 kcal/mol
Entropy at 298.15 K (vibrations below 60 cm^-1 counted as 60): 505.0 J/(mol K)
Rotational constants (GHz): 0.946, 0.264, 0.244

27
O=[N+]([O-])C(F)(F)CCc1cnc2ncccc2c1 C11H9F2N3O2
H 2.641 -1.778 1.037
H 1.081 -4.993 -1.333
C 0.607 -1.601 0.323
C -0.014 3.170 -0.355
H 2.963 -4.007 -0.049
C 0.326 -0.337 0.890
C -0.401 -2.242 -0.436
N -1.626 -1.679 -0.628
H -0.580 1.903 1.979
C 2.029 -3.470 -0.126
C -1.353 2.674 0.117
F -0.147 4.161 -1.244
F 0.746 3.604 0.645
N -0.216 -3.456 -1.016
H -1.901 2.327 -0.757
C -1.837 -0.502 -0.096
O 0.214 1.591 -2.043
C -1.277 1.593 1.200
H -2.262 1.533 1.664
O 1.896 1.813 -0.676
C 1.852 -2.252 0.469
H -2.822 -0.075 -0.265
H 1.088 0.169 1.470
H -1.857 3.560 0.504
C -0.898 0.235 0.676
N 0.789 2.086 -1.092
C 0.956 -4.027 -0.858

### O=[N+]([O-])C(F)(F)N1CCCC[C@H]1S[C@]1(C(F)(F)F)CN1, C9H12F5N3O2S

Harmonic vibrations (cm^-1): 30, 48, 61, 68, 80, 106, 117, 133, 156, 179, 211, 229, 233, 288, 290, 306, 320, 342, 370, 380, 384, 415, 451, 467, 482, 511, 532, 560, 571, 609, 616, 678, 716, 738, 754, 830, 844, 848, 867, 902, 920, 926, 932, 942, 993, 1006, 1062, 1065, 1093, 1106, 1120, 1148, 1161, 1191, 1196, 1202, 1225, 1226, 1261, 1266, 1295, 1298, 1306, 1322, 1344, 1372, 1387, 1397, 1397, 1407, 1418, 1425, 1482, 1492, 1501, 1507, 1514, 1634, 3015, 3036, 3042, 3047, 3096, 3102, 3128, 3131, 3148, 3150, 3251, 3500
Zero-point energy: 145.7 kcal/mol
Entropy at 298.15 K (vibrations below 60 cm^-1 counted as 60): 579.7 J/(mol K)
Rotational constants (GHz): 0.503, 0.247, 0.197

32
O=[N+]([O-])C(F)(F)N1CCCC[C@H]1S[C@]1(C(F)(F)F)CN1 C9H12F5N3O2S
O -0.058 2.342 -2.222
H -2.334 0.911 -2.371
H 1.749 2.315 1.740
C 0.504 -0.778 2.635
C 1.092 1.454 1.678
F 1.954 0.890 -1.770
S -1.291 0.078 -0.012
H 0.735 -1.510 3.408
C 1.637 1.600 -0.695
F -2.782 -2.772 -2.323
H 0.774 -0.814 -0.817
C 1.359 0.470 2.803
C -2.439 -2.146 -1.200
F -1.603 -2.959 -0.533
H 2.418 0.202 2.795
N 0.476 2.552 -1.151
H 0.061 1.820 1.727
N 1.330 0.788 0.387
C 0.734 -1.391 1.260
F -3.536 -2.008 -0.459
H 1.148 0.961 3.753
C 0.501 -0.383 0.141
F 2.633 2.436 -0.410
H 0.081 -2.246 1.096
N -2.413 -0.082 -2.567
C -1.776 -0.816 -1.475
C -1.072 -0.637 -2.769
H -1.034 -1.475 -3.449
H -0.552 -0.519 2.744
H -0.238 0.047 -2.789
O 0.172 3.402 -0.337
H 1.769 -1.731 1.178

### O=[N+]([O-])C(F)(F)N[C@H](c1nn[nH]n1)C(F)(F)OC(F)(F)F, C5H3F7N6O3

Harmonic vibrations (cm^-1): 25, 32, 36, 39, 54, 64, 66, 100, 119, 139, 175, 199, 257, 289, 296, 314, 332, 362, 378, 412, 424, 473, 524, 538, 570, 586, 621, 627, 633, 654, 681, 732, 743, 760, 786, 804, 849, 866, 891, 985, 1041, 1058, 1070, 1142, 1148, 1172, 1196, 1201, 1240, 1251, 1263, 1278, 1283, 1316, 1330, 1351, 1378, 1387, 1401, 1485, 1534, 1566, 1641, 3128, 3544, 3650
Zero-point energy: 82.2 kcal/mol
Entropy at 298.15 K (vibrations below 60 cm^-1 counted as 60): 588.2 J/(mol K)
Rotational constants (GHz): 0.472, 0.231, 0.190

24
O=[N+]([O-])C(F)(F)N[C@H](c1nn[nH]n1)C(F)(F)OC(F)(F)F C5H3F7N6O3
F -2.988 -1.203 -0.542
O 1.223 0.511 -1.604
H -0.674 -1.609 -0.001
F 3.445 0.487 -1.554
C -0.260 -0.615 -0.156
C 0.750 -0.752 -1.296
C 0.405 -0.144 1.100
C -2.615 0.021 -0.192
N 1.426 -0.024 2.853
N 0.367 1.148 1.489
O -3.306 1.069 1.827
H -1.070 1.264 -0.443
F 2.388 1.866 -2.810
O -2.342 -0.880 1.956
H 1.953 -0.265 3.676
N -2.805 0.074 1.354
F 2.457 -0.224 -3.320
F 0.166 -1.303 -2.363
N 1.026 1.207 2.618
F -3.439 0.917 -0.696
N 1.068 -0.916 1.946
F 1.751 -1.563 -0.928
C 2.380 0.643 -2.324
N -1.307 0.290 -0.590

### O=[N+]([O-])[C@](O)(COC1CCCCCC1)n1nnc(Cl)n1, C10H16ClN5O4

Harmonic vibrations (cm^-1): 24, 31, 33, 43, 72, 80, 89, 111, 157, 185, 204, 226, 255, 266, 290, 307, 314, 328, 364, 393, 394, 433, 455, 471, 483, 510, 541, 558, 587, 592, 699, 736, 743, 748, 796, 837, 843, 859, 865, 882, 925, 976, 988, 995, 1020, 1035, 1038, 1047, 1075, 1092, 1108, 1133, 1137, 1169, 1204, 1214, 1228, 1238, 1251, 1258, 1287, 1309, 1317, 1325, 1348, 1360, 1364, 1371, 1376, 1385, 1387, 1398, 1400, 1404, 1416, 1423, 1459, 1481, 1482, 1491, 1494, 1494, 1497, 1507, 1512, 1636, 3015, 3016, 3019, 3028, 3032, 3036, 3040, 3066, 3070, 3074, 3077, 3079, 3082, 3092, 3140, 3726
Zero-point energy: 179.3 kcal/mol
Entropy at 298.15 K (vibrations below 60 cm^-1 counted as 60): 588.4 J/(mol K)
Rotational constants (GHz): 0.729, 0.141, 0.127

36
O=[N+]([O-])[C@](O)(COC1CCCCCC1)n1nnc(Cl)n1 C10H16ClN5O4
N 0.652 -3.660 2.315
H -0.437 3.860 -3.159
O 0.054 -0.446 3.220
O -2.174 -2.240 1.266
O -2.264 -0.217 2.059
C 0.425 -4.645 3.163
H 0.114 0.392 2.739
H -1.153 -0.246 -0.484
N -1.714 -1.277 1.853
O 0.534 0.122 0.656
H 0.256 -1.909 0.243
C -0.218 -1.390 2.291
H 1.005 -0.874 -1.627
N -0.400 -4.304 4.180
N -0.711 -3.055 3.975
H -1.879 3.327 -1.352
C 0.945 2.234 -3.083
C 0.616 -1.233 1.017
C -1.170 2.545 -1.625
H 2.341 0.654 -2.743
C -0.273 0.404 -0.511
H 1.755 2.820 -3.521
C 1.540 1.146 -2.190
H 2.006 1.585 -1.304
C -0.023 3.194 -2.400
H 0.435 1.744 -3.918
N -0.070 -2.693 2.874
H 0.534 3.829 -1.705
H -1.497 1.870 0.410
H -1.720 1.850 -2.265
H 0.136 2.402 0.074
H 1.645 -1.485 1.266
C -0.709 1.850 -0.343
C 0.515 0.091 -1.776
Cl 1.098 -6.184 2.998
H -0.194 -0.060 -2.594

### O=[N+]([O-])[C@H](O)CN1CCCC[C@H]2C[C@H](CCO)C[C@H]21, C13H24N2O4

Harmonic vibrations (cm^-1): 16, 35, 46, 56, 60, 69, 107, 129, 149, 175, 179, 231, 234, 258, 275, 291, 318, 325, 344, 387, 402, 428, 454, 473, 519, 533, 578, 600, 637, 643, 651, 682, 782, 797, 805, 828, 846, 857, 870, 881, 897, 932, 944, 948, 959, 973, 1001, 1018, 1038, 1044, 1056, 1085, 1093, 1109, 1121, 1131, 1141, 1159, 1168, 1183, 1194, 1217, 1235, 1247, 1252, 1276, 1281, 1287, 1297, 1309, 1316, 1329, 1331, 1335, 1349, 1359, 1364, 1372, 1377, 1382, 1383, 1389, 1400, 1409, 1410, 1416, 1422, 1423, 1462, 1482, 1486, 1495, 1496, 1502, 1504, 1512, 1519, 1522, 1618, 2914, 2964, 3003, 3016, 3025, 3029, 3033, 3043, 3044, 3046, 3053, 3058, 3068, 3073, 3086, 3090, 3096, 3099, 3101, 3116, 3121, 3141, 3611, 3840
Zero-point energy: 238.1 kcal/mol
Entropy at 298.15 K (vibrations below 60 cm^-1 counted as 60): 588.9 J/(mol K)
Rotational constants (GHz): 0.759, 0.195, 0.176

43
O=[N+]([O-])[C@H](O)CN1CCCC[C@H]2C[C@H](CCO)C[C@H]21 C13H24N2O4
H -0.133 5.385 -0.475
C -0.958 3.108 -1.550
H -1.620 2.615 -2.269
C -1.214 0.143 0.768
H -2.570 1.395 -0.351
O 3.076 -1.217 -0.389
H -0.893 0.705 2.784
C 1.056 -1.969 -1.436
C 2.536 -2.222 -1.132
H 0.594 -2.866 -1.856
O 2.471 -4.559 -1.071
H 2.357 -0.949 0.210
O -0.901 5.026 -0.028
H 1.345 -1.163 2.198
C -1.705 1.516 0.309
N 2.640 -3.561 -0.385
H 1.253 0.867 -0.793
C -0.446 -2.312 2.003
H -2.578 4.009 -0.452
H 1.040 -1.192 -2.198
N 0.393 -1.486 -0.233
H -1.989 4.983 -1.795
H -0.080 3.443 -2.113
C -1.679 4.319 -0.984
H 0.293 -1.078 3.583
C -0.297 0.253 1.988
O 2.828 -3.544 0.816
H -2.059 -0.500 1.020
H 0.135 2.618 0.207
H 3.115 -2.392 -2.034
H -0.068 -3.182 2.539
C 0.199 0.874 -1.074
H -2.011 2.149 1.142
H 0.299 -3.475 0.351
C 0.300 -1.076 2.493
C -0.531 2.105 -0.487
H 0.159 0.883 -2.164
H -1.297 -0.687 -1.199
H -1.267 -2.761 0.027
C -0.509 -0.366 -0.495
H 0.509 0.960 1.779
C -0.288 -2.570 0.489
H -1.502 -2.227 2.259